Reaction enthalpies from bond strengths (calculated, gas phase, 298.15 K, bond dissociation enthalpies in kJ/mol, from a machine-learned potential, ±2 kJ/mol):

COCCCCSC + S (hydrogen sulfide) → COCS + CCCSC: ΔH 16.4 kJ/mol
  broken: C-C in COCCCCSC 362.8, S-H in S (hydrogen sulfide) 380.5
  formed: C-S in COCS 302.8, C-H in CCCSC 424.1

C=CC(N)OC#N + ClCl (chlorine) → Cl (hydrogen chloride) + C=CC(N)(Cl)OC#N: ΔH -115.3 kJ/mol
  broken: H-C in C=CC(N)OC#N 368.2, Cl-Cl in ClCl (chlorine) 242.0
  formed: H-Cl in Cl (hydrogen chloride) 431.1, C-Cl in C=CC(N)(Cl)OC#N 294.4